## Calculated conformers (gas phase, atoms numbered as in the SMILES, hydrogens last, ±0.1 kcal/mol)

### CC(=O)c1cc(O)no1

conformer	shape	relative energy (kcal/mol)
1	C1-C2-C4-C5 180°; C5-C6-O7-H14 180°	0.00
2	C1-C2-C4-C5 0°; C5-C6-O7-H14 -180°	2.16
3	C1-C2-C4-C5 180°; C5-C6-O7-H14 -1°	3.38
4	C1-C2-C4-C5 0°; C5-C6-O7-H14 2°	6.23

14
CC(=O)c1cc(O)no1 conformer 1, 0.00 kcal/mol
C -1.412 1.239 -1.665
C -1.233 0.948 -0.205
O -1.950 1.393 0.665
C -0.107 0.062 0.176
C 0.313 -0.382 1.387
C 1.429 -1.186 1.051
O 2.191 -1.851 1.926
N 1.661 -1.223 -0.237
O 0.676 -0.423 -0.808
H -1.561 0.309 -2.214
H -0.511 1.703 -2.065
H -2.266 1.895 -1.795
H -0.105 -0.170 2.353
H 2.876 -2.314 1.431

14
CC(=O)c1cc(O)no1 conformer 2, 2.16 kcal/mol
C -0.362 1.735 1.564
C -0.721 0.278 1.469
O -1.352 -0.308 2.318
C -0.254 -0.428 0.249
C 0.451 -0.001 -0.831
C 0.552 -1.174 -1.620
O 1.170 -1.258 -2.804
N -0.036 -2.202 -1.065
O -0.555 -1.731 0.134
H -0.753 2.134 2.494
H 0.720 1.859 1.534
H -0.783 2.282 0.720
H 0.839 0.977 -1.044
H 1.085 -2.165 -3.117

14
CC(=O)c1cc(O)no1 conformer 3, 3.38 kcal/mol
C 0.875 -0.701 -2.258
C 1.210 -0.210 -0.881
O 2.340 -0.003 -0.494
C 0.079 0.027 0.047
C 0.055 0.457 1.333
C -1.332 0.459 1.636
O -1.944 0.799 2.781
N -2.071 0.069 0.627
O -1.168 -0.209 -0.394
H 0.214 0.008 -2.755
H 0.337 -1.646 -2.194
H 1.792 -0.826 -2.824
H 0.894 0.723 1.949
H -1.282 1.053 3.426

14
CC(=O)c1cc(O)no1 conformer 4, 6.23 kcal/mol
C -1.863 -0.009 -1.336
C -0.385 -0.074 -1.609
O 0.081 -0.148 -2.722
C 0.502 -0.038 -0.419
C 0.238 0.036 0.913
C 1.535 0.033 1.492
O 1.884 0.094 2.787
N 2.482 -0.036 0.592
O 1.823 -0.082 -0.630
H -2.395 -0.035 -2.281
H -2.170 -0.852 -0.716
H -2.108 0.907 -0.799
H -0.718 0.086 1.402
H 1.092 0.119 3.327

### CO[C@@H](N)[C@@H](C)Oc1noc(NO/C=C/C2CCCCC2)c1F

conformer	shape	relative energy (kcal/mol)
1	C1-O2-C3-N4 66°; O2-C3-N4-H28 -172°; O2-C3-C5-C6 60°; C3-C5-O7-C8 156°; C5-O7-C8-N9 -2°; C15 on C16 equatorial	0.00
2	C1-O2-C3-N4 74°; O2-C3-N4-H28 -77°; O2-C3-C5-C6 -60°; C3-C5-O7-C8 74°; C5-O7-C8-N9 0°; C15 on C16 equatorial	0.31
3	C1-O2-C3-N4 70°; O2-C3-N4-H28 44°; O2-C3-C5-C6 -60°; C3-C5-O7-C8 76°; C5-O7-C8-N9 -4°; C15 on C16 equatorial	1.77
4	C1-O2-C3-N4 -60°; O2-C3-N4-H28 172°; O2-C3-C5-C6 56°; C3-C5-O7-C8 174°; C5-O7-C8-N9 139°; C15 on C16 equatorial	4.76
5	C1-O2-C3-N4 72°; O2-C3-N4-H28 72°; O2-C3-C5-C6 -49°; C3-C5-O7-C8 65°; C5-O7-C8-N9 -139°; C15 on C16 equatorial	5.65